## Geometry of C=C[C@H](Cc1ccccc1)C[C@@H](C=C)C(F)(F)F, C15H17F3, calculated (gas phase, Å, at the energy minimum)

35
C=C[C@H](Cc1ccccc1)C[C@@H](C=C)C(F)(F)F
H -1.4249 1.8638 1.6062
C 0.7850 -0.4911 -1.2319
H -1.4619 0.7535 -0.5953
H -0.3393 -0.6814 -3.1224
H 0.2751 2.2590 1.4087
C -0.2712 -1.0847 -2.1176
C -1.0896 2.8185 -0.8391
C 0.6140 -2.3323 2.7626
C 2.1604 -0.8050 -1.7828
C -2.2710 3.0874 -1.3917
H 2.5840 -1.5063 2.9723
H 0.7501 -0.9758 -0.2565
C -0.7004 -2.0791 2.3797
H -0.3668 3.6196 -0.7094
C -1.0558 -0.8258 1.8963
C -1.1099 -2.0399 -1.7232
H -2.5287 4.0852 -1.7158
C -0.6635 1.4626 -0.3594
H 0.6114 1.4562 -2.0965
H 0.8931 -3.3077 3.1349
C 1.5623 -1.3201 2.6724
F 2.3456 -0.2895 -3.0081
H -1.8637 -2.4333 -2.3896
C -0.4871 1.5122 1.1718
H 1.9456 0.7155 2.1119
H -1.0575 -2.4509 -0.7232
F 2.3703 -2.1215 -1.8743
F 3.1313 -0.3097 -1.0010
H -2.0775 -0.6361 1.5910
H -3.0101 2.3097 -1.5354
H 1.4867 1.4469 -0.5767
C -0.1079 0.1934 1.7847
H -1.4464 -2.8578 2.4583
C 1.2000 -0.0656 2.1904
C 0.6183 1.0299 -1.0914

Rotational constants (GHz): 0.422, 0.392, 0.272